Bonds broken and formed, computed (isolated molecules, 298.15 K, bond dissociation enthalpies in kcal/mol, machine-learned potential, ±0.5 kcal/mol)

C=CCC(C)CC + Br → CCC(C)CBr + C=C: ΔH 5.1 kcal/mol
  broken: C-C in C=CCC(C)CC 100.5, Br-H in Br 87.2
  formed: C-Br in CCC(C)CBr 72.1, C-H in C=C 110.5